Calculated forces (eV/Å, ±0.009) and positions (Å), distorted molecules. Atoms in the order of the SMILES, hydrogens last

**C#CC/C=C/OCC(=C)CC(C)=O**

Energy above the relaxed shape: 0.73 eV

atom Fx Fy Fz x y z
C1 -2.51 -0.25 -1.02 4.37 -2.94 0.07
C2 3.68 0.47 1.69 3.22 -3.10 -0.37
C3 -0.90 0.58 -1.23 1.87 -3.35 -0.81
C4 2.22 2.84 1.06 0.98 -2.13 -0.87
C5 -0.89 -1.95 -0.35 1.42 -0.87 -0.50
O6 1.44 -1.03 0.18 0.69 0.29 -0.50
C7 -1.37 1.49 -1.65 -0.59 0.17 -1.02
C8 -1.39 -0.57 -3.94 -1.21 1.57 -0.86
C9 2.19 -1.80 2.88 -1.84 2.14 -1.96
C10 1.80 -0.54 0.87 -1.17 2.19 0.45
C11 -1.50 0.11 0.29 -1.91 1.42 1.51
C12 -0.79 -2.64 -1.18 -1.73 1.95 2.96
O13 0.91 0.72 0.78 -2.67 0.50 1.20
H14 -0.56 -0.12 -0.25 5.37 -2.76 0.44
H15 -0.01 -0.56 0.19 1.39 -4.06 -0.15
H16 -0.09 -0.07 0.54 1.92 -3.78 -1.83
H17 -1.16 -0.46 -0.46 0.01 -2.22 -1.25
H18 0.15 0.03 0.00 2.40 -0.71 -0.10
H19 -0.03 0.22 1.75 -0.56 -0.11 -2.15
H20 0.03 -0.36 -0.07 -1.19 -0.53 -0.45
H21 -0.84 1.58 0.26 -2.27 3.08 -1.90
H22 -0.01 -0.68 -0.94 -1.79 1.70 -2.91
H23 -0.72 0.08 -0.12 -0.10 2.27 0.78
H24 -0.50 1.11 0.26 -1.55 3.17 0.37
H25 0.54 0.26 0.47 -0.73 1.65 3.22
H26 0.06 1.32 0.07 -1.88 2.99 2.99
H27 0.25 0.27 -0.10 -2.45 1.42 3.59

**O=C(COC(F)(F)F)/N=C/C(F)F**

Energy above the relaxed shape: 1.26 eV

atom Fx Fy Fz x y z
O1 -12.51 6.82 10.37 -1.34 1.78 1.22
C2 14.35 -7.78 -11.74 -0.60 1.37 0.59
C3 -0.85 0.34 0.56 0.98 1.56 0.76
O4 -0.42 0.05 0.05 1.82 0.53 0.23
C5 -0.05 0.02 -0.06 1.99 -0.52 1.04
F6 0.00 -0.01 0.03 0.82 -1.05 1.43
F7 0.00 0.02 0.02 2.67 -1.44 0.39
F8 0.00 -0.01 0.00 2.65 -0.21 2.15
N9 -0.78 0.67 0.70 -0.79 0.65 -0.70
C10 0.05 0.08 0.04 -1.41 -0.45 -0.66
C11 0.21 -0.05 0.05 -1.78 -1.13 -1.94
F12 0.00 -0.11 -0.06 -1.19 -2.35 -1.98
F13 -0.05 0.00 0.01 -3.12 -1.33 -1.96
H14 -0.06 -0.03 -0.02 1.26 2.47 0.24
H15 0.26 0.03 0.05 1.13 1.69 1.83
H16 -0.15 -0.02 -0.01 -1.71 -0.95 0.27
H17 0.00 -0.01 0.03 -1.49 -0.56 -2.82

**OB(O)CO/C=C\Cc1ccccc1**

Energy above the relaxed shape: 0.27 eV

atom Fx Fy Fz x y z
O1 0.00 0.00 0.01 -1.93 -0.97 1.16
B2 0.03 -0.01 -0.03 -2.49 0.23 1.43
O3 -0.02 0.01 0.02 -3.51 0.32 2.33
C4 -0.04 0.06 0.04 -1.98 1.56 0.75
O5 0.42 0.03 -0.34 -1.05 1.21 -0.27
C6 1.42 0.55 -1.08 -0.28 2.22 -0.74
C7 -3.86 -4.77 2.55 0.77 2.06 -1.61
C8 0.26 0.94 -0.08 1.11 0.63 -2.09
C9 -0.03 0.22 0.05 1.25 -0.42 -1.01
C10 -0.01 0.01 -0.01 0.62 -1.66 -1.13
C11 0.00 0.00 -0.03 0.75 -2.63 -0.14
C12 0.01 0.00 0.01 1.52 -2.38 0.99
C13 -0.01 -0.02 -0.03 2.16 -1.15 1.11
C14 0.00 -0.01 0.03 2.03 -0.18 0.13
H15 0.00 -0.01 0.00 -1.20 -0.90 0.54
H16 0.00 0.00 0.00 -3.73 -0.54 2.71
H17 0.00 0.00 0.00 -1.49 2.20 1.50
H18 0.01 -0.01 -0.01 -2.81 2.14 0.33
H19 -0.12 0.01 0.11 -0.54 3.22 -0.40
H20 1.91 3.01 -1.19 1.28 2.86 -1.93
H21 0.03 -0.16 -0.06 2.06 0.70 -2.62
H22 -0.03 0.11 0.04 0.37 0.28 -2.81
H23 0.00 0.00 0.01 0.00 -1.86 -2.00
H24 0.01 0.01 0.00 0.24 -3.58 -0.24
H25 0.00 0.01 0.00 1.62 -3.13 1.76
H26 0.01 0.01 0.02 2.77 -0.94 1.99
H27 -0.01 0.00 -0.01 2.52 0.78 0.24